## Isomers (calculated, gas phase, 298.15 K, machine-learned potential, ±0.2 kcal/mol)

### C7H10O2

isomer	relative enthalpy (kcal/mol)
C/C=C/C=C/C(=O)OC	0.0
C/C=C/C=C\C(=O)OC	1.4
C/C=C\C=C/C(=O)OC	3.3
C/C=C\C=C\C(=O)OC	1.3

### C12H15NOS

isomer	relative enthalpy (kcal/mol)
CSc1cccc(/C=C/CNC(C)=O)c1	0.5
CSc1cccc(/C=C\CNC(C)=O)c1	0.0